Conformers of CC(=O)Nc1cccc(F)c1CO[C@H]1CCON1 (calculated, isolated molecules, atoms numbered as in the SMILES, hydrogens last, machine-learned potential, ±0.004 eV):

| conformer | shape | relative energy (eV) |
| --- | --- | --- |
| 1 | C1-C2-N4-C5 179°; C2-N4-C5-C6 17°; C9-C11-C12-O13 110°; C11-C12-O13-C14 161°; C12-O13-C14-C15 172°; hydrogen bond N4-H···O13 2.30 Å | 0.000 |
| 2 | C1-C2-N4-C5 -177°; C2-N4-C5-C6 23°; C9-C11-C12-O13 113°; C11-C12-O13-C14 165°; C12-O13-C14-C15 174°; hydrogen bond N4-H···O13 2.23 Å | 0.003 |
| 3 | C1-C2-N4-C5 177°; C2-N4-C5-C6 15°; C9-C11-C12-O13 105°; C11-C12-O13-C14 152°; C12-O13-C14-C15 175° | 0.028 |
| 4 | C1-C2-N4-C5 179°; C2-N4-C5-C6 -19°; C9-C11-C12-O13 -98°; C11-C12-O13-C14 -145°; C12-O13-C14-C15 -47° | 0.204 |
| 5 | C1-C2-N4-C5 -180°; C2-N4-C5-C6 20°; C9-C11-C12-O13 121°; C11-C12-O13-C14 176°; C12-O13-C14-C15 85°; hydrogen bond N4-H···O13 2.05 Å | 0.247 |